Isomers, computed (gas phase, 298.15 K, from a machine-learned potential, ±0.3 kcal/mol)

C11H17NO3

{"isomer": "Nc1ccc(C[C@H](O)[C@@H](O)CCO)cc1", "enthalpy_above_the_lowest_of_these_kcal_per_mol": 0.0}
{"isomer": "Nc1ccc(C[C@H](O)[C@H](O)CCO)cc1", "enthalpy_above_the_lowest_of_these_kcal_per_mol": 0.7}

C14H23N3O4S2

{"isomer": "CC(C)[C@H]1c2nonc2CC[C@@H]1S[C@H]1CC[C@H](S(=O)(=O)CO)N1", "enthalpy_above_the_lowest_of_these_kcal_per_mol": 0.0}
{"isomer": "CC(C)[C@H]1c2nonc2CC[C@@H]1S[C@H]1CC[C@@H](S(=O)(=O)CO)N1", "enthalpy_above_the_lowest_of_these_kcal_per_mol": 0.9}
{"isomer": "CC(C)[C@H]1c2nonc2CC[C@H]1S[C@@H]1CC[C@H](S(=O)(=O)CO)N1", "enthalpy_above_the_lowest_of_these_kcal_per_mol": 1.2}
{"isomer": "CC(C)[C@H]1c2nonc2CC[C@H]1S[C@@H]1CC[C@@H](S(=O)(=O)CO)N1", "enthalpy_above_the_lowest_of_these_kcal_per_mol": 2.3}